Conformers (computed, isolated molecules, atoms numbered as in the SMILES, hydrogens last, ±0.4 kJ/mol)

O=C1C[C@H](O)CCN1F

conformer: shape; relative energy (kJ/mol)
1: C3-C4-O5-H13 56°; 0.00
2: C3-C4-O5-H13 176°; 3.54
3: C3-C4-O5-H13 62°; 4.18
4: C3-C4-O5-H13 -57°; 17.63
5: C3-C4-O5-H13 170°; 21.25

C(=N/[C@H]1OCCCS1)/c1cccnc1

conformer: shape | relative energy (kJ/mol)
1: C1-N2-C3-O4 142°; N2-C1-C9-C10 37°; N2 on C3 equatorial | 0.00
2: C1-N2-C3-O4 -28°; N2-C1-C9-C10 -40°; N2 on C3 equatorial | 3.47
3: C1-N2-C3-O4 153°; N2-C1-C9-C10 110°; N2 on C3 equatorial | 7.78
4: C1-N2-C3-O4 144°; N2-C1-C9-C10 32° | 7.82
5: C1-N2-C3-O4 -55°; N2-C1-C9-C10 -115°; N2 on C3 equatorial | 12.39

C(=N\[C@H]1OCCCS1)/c1cccnc1

1: C1-N2-C3-O4 -6°; N2-C1-C9-C10 2°; N2 on C3 equatorial | 0.00
2: C1-N2-C3-O4 -7°; N2-C1-C9-C10 -180°; N2 on C3 equatorial | 3.58
3: C1-N2-C3-O4 143°; N2-C1-C9-C10 0°; N2 on C3 equatorial | 10.31
4: C1-N2-C3-O4 158°; N2-C1-C9-C10 -176°; N2 on C3 equatorial | 14.92
5: C1-N2-C3-O4 -1°; N2-C1-C9-C10 2° | 18.10

COC(=O)CC(=O)O

1: C1-O2-C3-O4 0°; O2-C3-C5-C6 180°; C3-C5-C6-O7 -180°; C5-C6-O8-H14 0°; hydrogen bond O8-H···O4 1.75 Å | 0.00
2: C1-O2-C3-O4 4°; O2-C3-C5-C6 81°; C3-C5-C6-O7 1°; C5-C6-O8-H14 -180° | 2.82
3: C1-O2-C3-O4 -2°; O2-C3-C5-C6 -48°; C3-C5-C6-O7 127°; C5-C6-O8-H14 -180° | 4.42
4: C1-O2-C3-O4 -2°; O2-C3-C5-C6 -58°; C3-C5-C6-O7 -139°; C5-C6-O8-H14 -6° | 14.06

CN[C@H]1COC[C@H]1N(C)C

1: C1-N2-C3-C4 87°; C6-C7-N8-C9 -177°; hydrogen bond N2-H···N8 2.26 Å | 0.00
2: C1-N2-C3-C4 62°; C6-C7-N8-C9 176° | 8.44
3: C1-N2-C3-C4 170°; C6-C7-N8-C9 -82° | 10.40
4: C1-N2-C3-C4 164°; C6-C7-N8-C9 -173° | 13.82

CN[C@H]1COC[C@@H]1N(C)C

1: C1-N2-C3-C4 164°; C6-C7-N8-C9 173° | 0.00
2: C1-N2-C3-C4 69°; C6-C7-N8-C9 77° | 0.11
3: C1-N2-C3-C4 -47°; C6-C7-N8-C9 178° | 1.35
4: C1-N2-C3-C4 165°; C6-C7-N8-C9 43° | 3.16